**Computed tautomers (gas phase, 298.15 K, ±0.013 to 0.03 eV)**

tautomer A: tautomer B | ΔH (A to B) (eV) | ΔG (A to B) (eV)
CC1=CC1=CO: CC1=CC1C=O | -0.847 | -0.835
O=C1Cc2cccc(Cc3ccccc3)c2N1: Oc1cc2cccc(Cc3ccccc3)c2[nH]1 | 0.555 | 0.551
OC1=Nc2c(cccc2Cc2ccccc2)C1: Oc1cc2cccc(Cc3ccccc3)c2[nH]1 | 0.030 | 0.020
OC=CC(C=C(O)O)C1CC1: O=CCC(CC(=O)O)C1CC1 | -1.373 | -1.401
O=C(O)CC(C=CO)C1CC1: O=CCC(CC(=O)O)C1CC1 | -0.232 | -0.255
O=CCC(C=C(O)O)C1CC1: O=CCC(CC(=O)O)C1CC1 | -0.913 | -0.937
OCCC=NC=C(O)O: O=C(O)CN=CCCO | -0.703 | -0.711